Bond dissociation enthalpy by substituent, calculated (isolated molecules, 298.15 K, ±2 kJ/mol):

substituent: molecule | product | bond dissociation enthalpy (kJ/mol)
- acetamido: CC(=O)NCC(OC(C)=O)C(C)(C)C | CC(=O)NC[C](OC(C)=O)C(C)(C)C + [H] | 410.1
- formyl: CC(=O)OC(CC=O)C(C)(C)C | CC(=O)O[C](CC=O)C(C)(C)C + [H] | 411.6
- tert-butyl: CC(=O)OC(CC(C)(C)C)C(C)(C)C | CC(=O)O[C](CC(C)(C)C)C(C)(C)C + [H] | 415.0
- H: CC(=O)OC(C)C(C)(C)C | C[C](OC(C)=O)C(C)(C)C + [H] | 416.1
- acetyl: CC(=O)CC(OC(C)=O)C(C)(C)C | CC(=O)C[C](OC(C)=O)C(C)(C)C + [H] | 416.4